Computed conformers (isolated molecules, atoms numbered as in the SMILES, hydrogens last, machine-learned potential, ±0.1 kcal/mol)

COC(=O)[C@]12CCCO[C@H]1C[C@@H](COc1ccccc1)S2:

conformer: shape | ΔE (kcal/mol)
- 1: C1-O2-C3-O4 4°; O2-C3-C5-C6 -47°; C11-C12-C13-O14 -177°; C12-C13-O14-C15 -175°; C13-O14-C15-C16 -4°; C3 on C5 equatorial; S21 on C5 axial; C11 on C10 equatorial | 0.00
- 2: C1-O2-C3-O4 3°; O2-C3-C5-C6 -48°; C11-C12-C13-O14 -65°; C12-C13-O14-C15 -76°; C13-O14-C15-C16 -6°; C3 on C5 equatorial; S21 on C5 axial; C11 on C10 equatorial | 0.60
- 3: C1-O2-C3-O4 3°; O2-C3-C5-C6 -47°; C11-C12-C13-O14 -179°; C12-C13-O14-C15 77°; C13-O14-C15-C16 -175°; C3 on C5 equatorial; S21 on C5 axial; C11 on C10 equatorial | 1.31
- 4: C1-O2-C3-O4 4°; O2-C3-C5-C6 -48°; C11-C12-C13-O14 -67°; C12-C13-O14-C15 179°; C13-O14-C15-C16 -1° | 3.00
- 5: C1-O2-C3-O4 2°; O2-C3-C5-C6 -41°; C11-C12-C13-O14 -179°; C12-C13-O14-C15 -179°; C13-O14-C15-C16 -1°; C3 on C5 axial; S21 on C5 equatorial; C11 on C10 axial | 3.91

COC(=O)[C@]12CCCO[C@@H]1C[C@H](COc1ccccc1)S2:

- 1: C1-O2-C3-O4 3°; O2-C3-C5-C6 -31°; C11-C12-C13-O14 175°; C12-C13-O14-C15 177°; C13-O14-C15-C16 -179°; C3 on C5 axial; S21 on C5 equatorial; C11 on C10 equatorial | 0.00
- 2: C1-O2-C3-O4 2°; O2-C3-C5-C6 -31°; C11-C12-C13-O14 65°; C12-C13-O14-C15 179°; C13-O14-C15-C16 -178°; C3 on C5 axial; S21 on C5 equatorial; C11 on C10 equatorial | 0.16
- 3: C1-O2-C3-O4 2°; O2-C3-C5-C6 -31°; C11-C12-C13-O14 62°; C12-C13-O14-C15 76°; C13-O14-C15-C16 8°; C3 on C5 axial; S21 on C5 equatorial; C11 on C10 equatorial | 0.92
- 4: C1-O2-C3-O4 3°; O2-C3-C5-C6 -31°; C11-C12-C13-O14 180°; C12-C13-O14-C15 -74°; C13-O14-C15-C16 -9°; C3 on C5 axial; S21 on C5 equatorial; C11 on C10 equatorial | 1.26

COC(=O)[C@]12CCCO[C@@H]1C[C@@H](COc1ccccc1)S2:

- 1: C1-O2-C3-O4 3°; O2-C3-C5-C6 -36°; C11-C12-C13-O14 -69°; C12-C13-O14-C15 176°; C13-O14-C15-C16 2°; C3 on C5 axial; S21 on C5 equatorial; C11 on C10 equatorial | 0.00
- 2: C1-O2-C3-O4 -1°; O2-C3-C5-C6 167°; C11-C12-C13-O14 178°; C12-C13-O14-C15 -175°; C13-O14-C15-C16 -4°; C3 on C5 axial; S21 on C5 equatorial; C11 on C10 equatorial | 0.24
- 3: C1-O2-C3-O4 2°; O2-C3-C5-C6 -32°; C11-C12-C13-O14 51°; C12-C13-O14-C15 179°; C13-O14-C15-C16 -179°; C3 on C5 axial; S21 on C5 equatorial; C11 on C10 equatorial | 0.45
- 4: C1-O2-C3-O4 -1°; O2-C3-C5-C6 167°; C11-C12-C13-O14 51°; C12-C13-O14-C15 -180°; C13-O14-C15-C16 -1°; C3 on C5 axial; S21 on C5 equatorial; C11 on C10 equatorial | 0.51
- 5: C1-O2-C3-O4 3°; O2-C3-C5-C6 -36°; C11-C12-C13-O14 -67°; C12-C13-O14-C15 -79°; C13-O14-C15-C16 177°; C3 on C5 axial; S21 on C5 equatorial; C11 on C10 equatorial | 0.64